## Computed bonds broken and formed (gas phase, 298.15 K, bond dissociation enthalpies in kcal/mol, ±0.5 kcal/mol)

C#CCc1ccc(SC)o1 + Br → CSc1ccc(Br)o1 + C#CC: ΔH 10.2 kcal/mol
  broken: C-C in C#CCc1ccc(SC)o1 98.5, Br-H in Br 87.2
  formed: C-Br in CSc1ccc(Br)o1 84.0, C-H in C#CC 91.5

C#CCc1ccc([SiH3])o1 + C → CCc1ccc([SiH3])o1 + C#C: ΔH 4.4 kcal/mol
  broken: C-C in C#CCc1ccc([SiH3])o1 107.5, C-H in C 104.7
  formed: C-C in CCc1ccc([SiH3])o1 74.6, C-H in C#C 133.2

C#Cc1ccc(-c2ccc(F)cc2)o1 + ClCl → Cl + C#Cc1ccc(-c2ccc(F)cc2Cl)o1: ΔH -26.6 kcal/mol
  broken: H-C in C#Cc1ccc(-c2ccc(F)cc2)o1 113.1, Cl-Cl in ClCl 57.8
  formed: H-Cl in Cl 103.0, C-Cl in C#Cc1ccc(-c2ccc(F)cc2Cl)o1 94.5

C#Cc1ccc(C(=O)OO)o1 + ClCl → C#CCl + O=C(OO)c1ccc(Cl)o1: ΔH -6.4 kcal/mol
  broken: C-C in C#Cc1ccc(C(=O)OO)o1 146.3, Cl-Cl in ClCl 57.8
  formed: C-Cl in C#CCl 109.6, C-Cl in O=C(OO)c1ccc(Cl)o1 100.9